## Binding of pairs of molecules (computed, isolated molecules, best geometry found, against the relaxed molecules far apart, machine-learned potential, ±0.4 kJ/mol)

pair: energy gained on contact (kJ/mol)
C=C(C)S with C=C: 10
C[C@@H](N)CCO with FC(F)F: 11
c1ccsc1 with C=CC=O: 13
c1ccncc1 with COC: 16
S[C@@H]1CO1 with FC(F)F: 19
O=C(Br)CBr with CBr: 20
Sc1ccon1 with c1ccncc1: 21
OC[C@@H](Cl)CF with COC: 26